Computed geometry (isolated molecules, Å, at the energy minimum)

**Cl/C=C\C=C/c1ccccc1, C10H9Cl**

Rotational constants (GHz): 3.184, 0.369, 0.341

20
Cl/C=C\C=C/c1ccccc1
Cl 1.1567 4.7920 -0.1375
C 1.6496 3.2427 0.4403
C 0.8977 2.1401 0.3425
C -0.4445 2.0856 -0.1995
C -1.1610 0.9647 -0.4114
C -0.7128 -0.4242 -0.2378
C 0.5589 -0.8565 -0.6272
C 0.9416 -2.1815 -0.4517
C 0.0597 -3.0975 0.1108
C -1.2153 -2.6839 0.4844
C -1.5995 -1.3626 0.3019
H 2.6297 3.2479 0.8880
H 1.3318 1.2322 0.7403
H -0.9184 3.0367 -0.4035
H -2.1919 1.0855 -0.7241
H 1.2377 -0.1589 -1.0975
H 1.9259 -2.4998 -0.7652
H 0.3580 -4.1274 0.2448
H -1.9108 -3.3914 0.9134
H -2.5931 -1.0439 0.5890

**Cl/C=C\C=C\c1ccccc1, C10H9Cl**

Rotational constants (GHz): 2.883, 0.350, 0.312

20
Cl/C=C\C=C\c1ccccc1
Cl -2.6429 1.5923 3.5801
C -3.3155 0.2954 2.6621
C -2.6956 -0.2690 1.6187
C -1.3997 0.0971 1.0975
C -0.8537 -0.5273 0.0377
C 0.4436 -0.2417 -0.5728
C 1.3063 0.7578 -0.1043
C 2.5263 0.9847 -0.7226
C 2.9133 0.2216 -1.8227
C 2.0672 -0.7719 -2.2988
C 0.8454 -0.9995 -1.6771
H -4.2854 -0.0181 3.0110
H -3.2255 -1.0759 1.1262
H -0.8777 0.9029 1.5965
H -1.4180 -1.3297 -0.4276
H 1.0244 1.3615 0.7468
H 3.1794 1.7601 -0.3476
H 3.8650 0.4025 -2.3012
H 2.3559 -1.3689 -3.1523
H 0.1872 -1.7739 -2.0497

**ClC/C=C/C=C/C1CCC1, C9H13Cl**

Rotational constants (GHz): 5.206, 0.269, 0.263

23
ClC/C=C/C=C/C1CCC1
Cl -3.4121 -4.3163 -1.6139
C -3.6046 -2.8379 -0.6033
C -2.6178 -1.8016 -0.9934
C -1.6620 -1.3565 -0.1666
C -0.6955 -0.3353 -0.5223
C 0.2545 0.1079 0.3138
C 1.2599 1.1458 -0.0151
C 1.4160 2.3633 0.9337
C 2.9362 2.3163 0.6749
C 2.7592 0.8448 0.2462
H -4.6289 -2.5131 -0.7628
H -3.4759 -3.1464 0.4297
H -2.6926 -1.4078 -2.0004
H -1.5911 -1.7723 0.8341
H -0.7600 0.0785 -1.5237
H 0.3080 -0.3149 1.3147
H 1.1251 1.4921 -1.0415
H 1.1846 2.0737 1.9592
H 0.8682 3.2698 0.6867
H 3.6035 2.5299 1.5060
H 3.2103 2.9427 -0.1725
H 3.3509 0.4636 -0.5830
H 2.8640 0.1738 1.0994